Bond lengths and angles, computed (gas phase, atoms numbered as in the SMILES, hydrogens last)

CC(=O)Nc1cccc(/C=C/CC(C)(C)C)c1:

bond: length (Å)
C1-C2: 1.511
C2=O3: 1.216
C2-N4: 1.369
N4-C5: 1.407
C5:C6: 1.400
C6:C7: 1.384
C7:C8: 1.391
C8:C9: 1.395
C9-C10: 1.468
C10=C11: 1.338
C11-C12: 1.495
C12-C13: 1.542
C13-C14: 1.526
C13-C15: 1.527
C13-C16: 1.526
C9:C17: 1.401
C17:C5: 1.390

angle: value (degrees)
C1-C2-O3: 121.7
C1-C2-N4: 114.1
O3-C2-N4: 124.1
C2-N4-C5: 128.9
N4-C5-C6: 116.7
N4-C5-C17: 123.1
C6-C5-C17: 120.2
C5-C6-C7: 119.8
C6-C7-C8: 120.2
C7-C8-C9: 120.4
C8-C9-C10: 118.7
C8-C9-C17: 119.4
C10-C9-C17: 121.9
C9-C10-C11: 126.7

CC(=O)Nc1cccc(/C=C\CC(C)(C)C)c1:

bond: length (Å)
C1-C2: 1.511
C2=O3: 1.216
C2-N4: 1.370
N4-C5: 1.410
C5:C6: 1.394
C6:C7: 1.388
C7:C8: 1.388
C8:C9: 1.398
C9-C10: 1.473
C10=C11: 1.342
C11-C12: 1.497
C12-C13: 1.544
C13-C14: 1.527
C13-C15: 1.527
C13-C16: 1.527
C9:C17: 1.397
C17:C5: 1.392

angle: value (degrees)
C1-C2-O3: 122.3
C1-C2-N4: 113.8
O3-C2-N4: 123.8
C2-N4-C5: 127.3
N4-C5-C6: 117.9
N4-C5-C17: 121.9
C6-C5-C17: 120.2
C5-C6-C7: 119.6
C6-C7-C8: 120.3
C7-C8-C9: 120.5
C8-C9-C10: 118.6
C8-C9-C17: 119.1
C10-C9-C17: 122.3
C9-C10-C11: 128.6